Calculated electron affinities of radicals (gas phase, 298.15 K, machine-learned potential, ±0.5 kcal/mol):

radical: anion; electron affinity (kcal/mol)
- CN(C)c1nnc([NH])s1: CN(C)c1nnc([NH-])s1; 45.0